Reaction thermochemistry, computed (isolated molecules, 298.15 K, ±0.6 kcal/mol)

reaction	reaction enthalpy (kcal/mol)
N#CC=NN + hydrogen, [H][H] -> N#CCNN	-15.1
N#CC=NN + methane, C -> hydrogen cyanide, C#N + CC=NN	7.6
N#CC=NN + methane, C -> C=NN + acetonitrile, CC#N	4.0
N#CC=NN + water, O -> NN=CC(N)=O	-20.3
C=CN(C)COC(C)=O + methane, C -> C=CN(C)COC=O + ethane, CC	10.5
C=CN(C)COC(C)=O + hydrogen chloride, Cl -> CC(=O)OCN(C)C(C)Cl	-13.2
C=CN(C)COC(C)=O + water, O -> CC(=O)OCN(C)CCO	-4.3
C=CN(C)COC(C)=O + bromine, BrBr -> CC(=O)OCN(C)C(Br)CBr	-25.3
C=CN(C)COC(C)=O + hydrogen, [H][H] -> CCN(C)COC(C)=O	-24.3
C=CN(C)COC(C)=O + hydrogen bromide, Br -> CC(=O)OCN(C)CCBr	-10.3
C=CN(C)COC(C)=O + water, O -> CC(=O)OCN(C)C(C)O	-12.9
C=CN(C)COC(C)=O + chlorine, ClCl -> C=CN(C)COC(=O)CCl + hydrogen chloride, Cl	-23.2